**Calculated heats of reaction (isolated molecules, 298.15 K, ±3 kJ/mol)**

reaction: heat of reaction (kJ/mol), ΔG (kJ/mol), log10 K
C=CCC(CO)CC(=O)OC + BrBr = COC(=O)CC(CO)CC(Br)CBr: -125.5, -76.2, 13.4
C=CCC(CO)CC(=O)OC + O = COC(=O)CC(CO)CC(C)O: -54.1, -9.8, 1.7
C=CCC(CO)CP(C)C + C=CC=C = CP(C)CC(CO)CC1CC=CCC1: -168.5, -104.5, 18.3
C=CCC(CO)CP(C)C + C = C=CCCCP(C)C + CCO: 18.3, 5.9, -1.0
C=CCC(CO)c1cccs1 = C=CCC(C=O)c1cccs1 + [H][H]: 78.1, 40.3, -7.1
C=CCC(CO)c1cccs1 + [H][H] = CCCC(CO)c1cccs1: -124.2, -88.6, 15.5
C=CCCC(C=C)CO + C=CC=C = C=CCCC(CO)C1CC=CCC1: -150.7, -84.6, 14.8
C=CCCC(C=C)CO + O = C=CCCC(CO)CCO: -35.7, 16.2, -2.8
CC#CC(C)CO + C = CC#CC(C)C + CO: 29.3, 20.8, -3.6
CC#CC(C)CO + ClCl = CC(C#CCCl)CO + Cl: -101.7, -98.0, 17.2
CC#CC(CO)CO + ClCl = CC#CC(Cl)(CO)CO + Cl: -127.0, -125.2, 21.9
CC#CC(CO)CO + [H][H] = CC=CC(CO)CO: -159.8, -117.9, 20.6
CC#CCC(CO)CC#N + ClCl = CC#CC(Cl)C(CO)CC#N + Cl: -111.6, -111.8, 19.6
CC#CCC(CO)CC#N + [H][H] = CC=CCC(CO)CC#N: -158.9, -121.9, 21.4
CC#CCC(CO)SC + OO = CC#CCC(CO)S(C)=O + O: -220.9, -212.4, 37.2
CC#CCC(CO)SC + [H][H] = CC=CCC(CO)SC: -160.7, -121.0, 21.2